Computed bond dissociation enthalpy by substituent (gas phase, 298.15 K, ±2 kJ/mol)

substituent: molecule, product, bond dissociation enthalpy (kJ/mol)
- tert-butyl: CC(C)(C)c1cccnn1, CC(C)(C)c1c[c]cnn1 + [H], 463.7
- methyl: Cc1cccnn1, Cc1c[c]cnn1 + [H], 464.8
- cyclopropyl: c1cnnc(C2CC2)c1, [c]1cnnc(C2CC2)c1 + [H], 465.0
- amino: Nc1cccnn1, Nc1c[c]cnn1 + [H], 465.8
- methylthio: CSc1cccnn1, CSc1c[c]cnn1 + [H], 466.6
- acetyl: CC(=O)c1cccnn1, CC(=O)c1c[c]cnn1 + [H], 467.2
- formyl: O=Cc1cccnn1, O=Cc1c[c]cnn1 + [H], 468.3
- hydroxymethyl: OCc1cccnn1, OCc1c[c]cnn1 + [H], 468.6
- carbamoyl: NC(=O)c1cccnn1, NC(=O)c1c[c]cnn1 + [H], 468.8
- fluoro: Fc1cccnn1, Fc1c[c]cnn1 + [H], 469.3
- carboxy: O=C(O)c1cccnn1, O=C(O)c1c[c]cnn1 + [H], 471.4
- nitro: O=[N+]([O-])c1cccnn1, O=[N+]([O-])c1c[c]cnn1 + [H], 471.8

- 4-nitrophenyl: C=CC(OC(=O)CCN)c1ccc([N+](=O)[O-])cc1, [CH]=C + NCCC(=O)O[CH]c1ccc([N+](=O)[O-])cc1, 359.2
- 4-methylphenyl: C=CC(OC(=O)CCN)c1ccc(C)cc1, [CH]=C + Cc1ccc([CH]OC(=O)CCN)cc1, 365.8
- propynyl: C=CC(C#CC)OC(=O)CCN, [CH]=C + CC#C[CH]OC(=O)CCN, 367.1
- H: C=CCOC(=O)CCN, [CH]=C + [CH2]OC(=O)CCN, 415.7
- hydroxy: C=CC(O)OC(=O)CCN, [CH]=C + NCCC(=O)O[CH]O, 418.1
- phenoxy: C=CC(OC(=O)CCN)Oc1ccccc1, [CH]=C + NCCC(=O)O[CH]Oc1ccccc1, 429.3
- fluoro: C=CC(F)OC(=O)CCN, [CH]=C + NCCC(=O)O[CH]F, 433.5

- phenyl: c1ccc(-c2ccc(-c3ccccc3)[nH]2)cc1, [c]1cc(-c2ccccc2)[nH]c1-c1ccccc1 + [H], 497.7
- ethyl: CCc1ccc(-c2ccccc2)[nH]1, CCc1[c]cc(-c2ccccc2)[nH]1 + [H], 498.6
- isopropyl: CC(C)c1ccc(-c2ccccc2)[nH]1, CC(C)c1[c]cc(-c2ccccc2)[nH]1 + [H], 499.0
- hydroxymethyl: OCc1ccc(-c2ccccc2)[nH]1, OCc1[c]cc(-c2ccccc2)[nH]1 + [H], 499.4
- formyl: O=Cc1ccc(-c2ccccc2)[nH]1, O=Cc1[c]cc(-c2ccccc2)[nH]1 + [H], 500.8
- mercapto: Sc1ccc(-c2ccccc2)[nH]1, Sc1[c]cc(-c2ccccc2)[nH]1 + [H], 501.7
- acetamido: CC(=O)Nc1ccc(-c2ccccc2)[nH]1, CC(=O)Nc1[c]cc(-c2ccccc2)[nH]1 + [H], 502.2
- ethynyl: C#Cc1ccc(-c2ccccc2)[nH]1, C#Cc1[c]cc(-c2ccccc2)[nH]1 + [H], 502.4
- bromo: Brc1ccc(-c2ccccc2)[nH]1, Brc1[c]cc(-c2ccccc2)[nH]1 + [H], 504.5
- chloro: Clc1ccc(-c2ccccc2)[nH]1, Clc1[c]cc(-c2ccccc2)[nH]1 + [H], 505.1
- fluoro: Fc1ccc(-c2ccccc2)[nH]1, Fc1[c]cc(-c2ccccc2)[nH]1 + [H], 507.4
- nitro: O=[N+]([O-])c1ccc(-c2ccccc2)[nH]1, O=[N+]([O-])c1[c]cc(-c2ccccc2)[nH]1 + [H], 508.7